Enthalpies of homolysis of CC(=O)SCCO, computed (gas phase, 298.15 K, ±0.4 kcal/mol)

bond: radicals formed; enthalpy of homolysis (kcal/mol)
- O-H: CC(=O)SCC[O] + [H] (hydrogen atom); 106.1
- C-H: [CH2]C(=O)SCCO + [H] (hydrogen atom); 97.0
- C-H: CC(=O)S[CH]CO + [H] (hydrogen atom); 96.6
- C-O: [CH2]CSC(C)=O + [OH] (hydroxyl radical); 94.5
- C-H: CC(=O)SC[CH]O + [H] (hydrogen atom); 90.9
- C-C: [CH3] (methyl radical) + O=[C]SCCO; 83.7
- C-C: [CH2]SC(C)=O + [CH2]O; 82.2
- C-S: CC(=O)[S] + [CH2]CO; 79.1
- C-S: C[C]=O (acetyl radical) + OCC[S]; 75.4